Calculated reaction enthalpies from bond strengths (gas phase, 298.15 K, bond dissociation enthalpies in kcal/mol, machine-learned potential, ±0.5 kcal/mol)

COCC=NCC(C)(C)C + Br -> CC(C)(C)CN=CCBr + CO; broken C-O in COCC=NCC(C)(C)C 73.0, Br-H in Br 87.2; formed C-Br in CC(C)(C)CN=CCBr 59.0, O-H in CO 104.7; ΔH 160.2 - 163.7 = -3.5 kcal/mol

CSC=CC(=O)O + CCl -> C + O=C(O)C=CSCCl; broken H-C in CSC=CC(=O)O 94.5, C-Cl in CCl 83.6; formed H-C in C 104.7, C-Cl in O=C(O)C=CSCCl 75.7; ΔH 178.1 - 180.4 = -2.3 kcal/mol

CC(F)S + C -> CCC(F)S + [H][H]; broken C-H in CC(F)S 102.1, C-H in C 104.7; formed C-C in CCC(F)S 90.1, H-H in [H][H] 104.1; ΔH 206.8 - 194.2 = 12.6 kcal/mol